**Geometry, calculated (isolated molecules, Å, at the energy minimum)**

26
C12H12O2
C -1.0469 0.1843 0.4715
H -1.0417 3.8398 1.1891
C -4.0856 -1.8883 0.4858
C -1.0711 1.6142 0.7659
C 1.9943 -0.8024 -0.0265
H -0.7127 0.4658 -1.6270
C 1.7544 1.3244 -1.1167
H -4.2372 -2.9326 0.7322
C 3.9112 0.6311 -0.2952
H -4.6706 -1.2537 1.1474
O -1.7579 -2.3213 0.9281
H 3.5417 2.4963 -1.2912
H 1.1316 2.0600 -1.6086
C 3.1112 1.5711 -0.9348
H 4.9653 0.8222 -0.1536
H 1.5570 -1.7296 0.3232
C -2.6318 -1.5515 0.6218
H -0.5880 -0.3587 1.2975
H -0.4531 -1.1844 -1.0408
H -4.4115 -1.6918 -0.5335
O -2.4182 -0.2463 0.3536
C 1.1838 0.1359 -0.6669
C -0.2877 -0.1305 -0.8200
H 3.9667 -1.2943 0.6541
C 3.3496 -0.5578 0.1591
C -1.0527 2.7980 0.9858
SMILES: C#C[C@H](Cc1ccccc1)OC(C)=O